Geometry of C=C[C@@H](CCl)N/C=C\Cc1ccccc1, C13H16ClN (calculated, gas phase, Å, at the energy minimum):

Rotational constants (GHz): 0.736, 0.341, 0.298

31
C13H16ClN
H -3.39 0.75 1.22
H -0.92 1.15 -2.25
H -0.11 1.30 2.81
C 0.78 -0.08 -1.83
C -0.05 0.43 2.15
C -1.46 -0.92 -2.20
H 1.42 -0.55 3.38
C 0.32 -2.46 -1.71
H 0.50 -1.65 2.33
H -1.71 -3.05 -2.05
H -2.42 1.78 2.41
C -1.02 -2.23 -1.99
H 1.88 1.53 -2.71
H 1.09 -0.07 0.51
C -2.46 0.94 1.72
C 1.28 2.16 -0.77
H 1.26 3.18 -1.12
H 2.26 -1.58 -1.42
N 0.99 0.70 1.15
C 0.92 1.93 0.50
C 1.22 -1.39 -1.64
C 1.74 1.09 -1.72
Cl -0.66 -1.14 4.31
C 0.44 -0.76 2.96
H -2.50 -0.73 -2.42
C -0.57 0.14 -2.12
H -1.43 -0.65 0.82
C -1.39 0.18 1.52
H 0.68 -3.47 -1.55
H 0.59 2.75 1.13
H 2.72 0.70 -1.42